Calculated positions (Å), molecules relaxed and distorted. Atoms in the order of the SMILES, hydrogens last

# CC(=O)OC[C@@](N)(O)[N+](=O)[O-]

Relaxed:
atom x y z
C1 2.508 -0.562 -1.558
C2 1.120 -0.070 -1.318
O3 0.172 -0.266 -2.042
O4 1.035 0.617 -0.167
C5 -0.236 1.176 0.171
C6 -1.288 0.158 0.626
N7 -2.219 0.800 1.474
O8 -1.960 -0.481 -0.366
N9 -0.445 -0.921 1.436
O10 -0.063 -1.906 0.837
O11 -0.183 -0.643 2.597
H12 2.745 -1.300 -0.793
H13 2.564 -1.017 -2.540
H14 3.219 0.255 -1.468
H15 -0.656 1.724 -0.671
H16 -0.030 1.851 0.995
H17 -1.844 0.909 2.405
H18 -3.073 0.260 1.507
H19 -1.365 -0.579 -1.126

22.1 kcal/mol higher:
atom x y z
C1 2.508 -0.562 -1.558
C2 1.120 -0.070 -1.318
O3 0.172 -0.266 -2.042
O4 1.035 0.617 -0.167
C5 -0.236 1.176 0.171
C6 -1.288 0.158 0.626
N7 -2.049 0.907 1.467
O8 -1.960 -0.481 -0.366
N9 -0.445 -0.921 1.436
O10 -0.063 -1.906 0.837
O11 -0.183 -0.643 2.597
H12 2.745 -1.300 -0.793
H13 2.564 -1.017 -2.540
H14 3.219 0.255 -1.468
H15 -0.656 1.724 -0.671
H16 -0.030 1.851 0.995
H17 -1.844 0.909 2.405
H18 -3.073 0.260 1.507
H19 -1.365 -0.579 -1.126

# C=C[C@@H](OC/C=C\C#CC)SC

26.2 kcal/mol higher:
atom x y z
C1 1.147 2.781 2.466
C2 0.905 3.080 1.096
C3 0.826 2.052 0.064
O4 1.068 0.820 0.603
C5 1.272 -0.203 -0.389
C6 1.616 -1.456 0.329
C7 1.064 -2.643 0.111
C8 -0.029 -2.895 -0.857
C9 -0.981 -3.129 -1.560
C10 -1.980 -3.323 -2.511
S11 -0.905 2.207 -0.659
C12 -1.781 1.611 0.742
H13 1.268 1.812 2.816
H14 1.214 3.555 3.137
H15 0.768 4.094 0.734
H16 1.449 2.313 -0.794
H17 0.342 -0.332 -0.955
H18 2.030 0.033 -1.074
H19 2.472 -1.373 1.007
H20 1.428 -3.548 0.576
H21 -2.723 -4.073 -2.110
H22 -2.626 -2.397 -2.655
H23 -1.708 -3.650 -3.382
H24 -1.523 0.658 1.079
H25 -1.737 2.347 1.605
H26 -2.863 1.587 0.508

Relaxed:
atom x y z
C1 1.154 2.798 2.437
C2 0.942 3.073 1.152
C3 0.810 2.042 0.079
O4 1.116 0.783 0.601
C5 1.261 -0.225 -0.392
C6 1.641 -1.487 0.300
C7 1.045 -2.668 0.090
C8 -0.041 -2.869 -0.813
C9 -0.963 -3.062 -1.570
C10 -2.076 -3.277 -2.489
S11 -0.861 2.125 -0.671
C12 -1.830 1.637 0.767
H13 1.270 1.780 2.777
H14 1.222 3.594 3.165
H15 0.821 4.094 0.813
H16 1.471 2.286 -0.762
H17 0.333 -0.348 -0.951
H18 2.047 0.078 -1.096
H19 2.456 -1.425 1.009
H20 1.398 -3.540 0.626
H21 -2.753 -4.037 -2.104
H22 -2.638 -2.357 -2.632
H23 -1.712 -3.607 -3.461
H24 -1.514 0.657 1.115
H25 -1.730 2.366 1.568
H26 -2.866 1.591 0.443